Conformers (calculated, isolated molecules, atoms numbered as in the SMILES, hydrogens last, ±0.1 kcal/mol)

CP(C)[C@H]1CC[C@@H](N(N)C#Cc2ccsc2)S[C@@H]1C(C)(C)C:

conformer,shape,relative energy (kcal/mol)
1,C1-P2-C4-C5 159°; C6-C7-N8-N9 -165°; C7-N8-N9-H35 150°; S17-C18-C19-C20 -60°; P2 on C4 axial; N8 on C7 equatorial; C19 on C18 axial,0.00
2,C1-P2-C4-C5 76°; C6-C7-N8-N9 -171°; C7-N8-N9-H35 -46°; S17-C18-C19-C20 65°,0.47
3,C1-P2-C4-C5 56°; C6-C7-N8-N9 56°; C7-N8-N9-H35 -153°; S17-C18-C19-C20 63°; P2 on C4 axial; N8 on C7 equatorial; C19 on C18 axial,0.85
4,C1-P2-C4-C5 49°; C6-C7-N8-N9 -171°; C7-N8-N9-H35 -95°; S17-C18-C19-C20 173°,1.52
5,C1-P2-C4-C5 159°; C6-C7-N8-N9 -168°; C7-N8-N9-H35 -45°; S17-C18-C19-C20 174°; P2 on C4 axial; N8 on C7 equatorial; C19 on C18 axial,1.60

CC(=O)[C@H](O)C(=O)CCC(=O)O:

conformer,shape,relative energy (kcal/mol)
1,C1-C2-C4-O5 25°; C2-C4-O5-H17 -120°; C2-C4-C6-O7 121°; C4-C6-C8-C9 148°; C6-C8-C9-C10 -62°; hydrogen bond O5-H···O7 1.96 Å,0.00
2,C1-C2-C4-O5 16°; C2-C4-O5-H17 -124°; C2-C4-C6-O7 122°; C4-C6-C8-C9 -151°; C6-C8-C9-C10 64°; hydrogen bond O5-H···O7 1.97 Å,1.19
3,C1-C2-C4-O5 -170°; C2-C4-O5-H17 -5°; C2-C4-C6-O7 -67°; C4-C6-C8-C9 176°; C6-C8-C9-C10 -68°; hydrogen bond O5-H···O3 1.95 Å,1.50
4,C1-C2-C4-O5 -178°; C2-C4-O5-H17 0°; C2-C4-C6-O7 -81°; C4-C6-C8-C9 -168°; C6-C8-C9-C10 62°; hydrogen bond O5-H···O3 1.95 Å,2.23

Nc1cnc(C(=O)O)nc1:

conformer,shape,relative energy (kcal/mol)
1,H11-N1-C2-C3 25°; N4-C5-C6-O7 -180°; C5-C6-O8-H14 0°; hydrogen bond O8-H···N4 1.98 Å,0.00
2,H11-N1-C2-C3 -158°; N4-C5-C6-O7 180°; C5-C6-O8-H14 -180°,2.47

CCCc1cccc(CO)c1:

conformer,shape,relative energy (kcal/mol)
1,C1-C2-C3-C4 64°; C2-C3-C4-C5 79°; C7-C8-C9-O10 -126°; C8-C9-O10-H24 53°,0.00
2,C1-C2-C3-C4 180°; C2-C3-C4-C5 -92°; C7-C8-C9-O10 -116°; C8-C9-O10-H24 52°,0.02
3,C1-C2-C3-C4 64°; C2-C3-C4-C5 78°; C7-C8-C9-O10 49°; C8-C9-O10-H24 54°,0.06
4,C1-C2-C3-C4 180°; C2-C3-C4-C5 -88°; C7-C8-C9-O10 -155°; C8-C9-O10-H24 -172°,1.05
5,C1-C2-C3-C4 -63°; C2-C3-C4-C5 -75°; C7-C8-C9-O10 -29°; C8-C9-O10-H24 173°,1.13